# Calculated effects of one substituent (gas phase, 298.15 K, ±0.6 kcal/mol)

## Addition of water to the C≡N bond with O

substituent	molecule	product	reaction enthalpy (kcal/mol)
H	N#CC(N)CN	NCC(N)C(N)=O	-21.4
phenoxy	N#CC(N)(CN)Oc1ccccc1	NCC(N)(Oc1ccccc1)C(N)=O	-20.5
methoxy	COC(N)(C#N)CN	COC(N)(CN)C(N)=O	-22.8
dimethylamino	CN(C)C(N)(C#N)CN	CN(C)C(N)(CN)C(N)=O	-21.4
methyl	CC(N)(C#N)CN	CC(N)(CN)C(N)=O	-18.5
silyl	N#CC(N)([SiH3])CN	NCC(N)([SiH3])C(N)=O	-20.5

## Bond dissociation enthalpy

substituent	molecule	product	bond dissociation enthalpy (kcal/mol)
allyl	C=CCCC(=O)N(C)C[Si](C)(C)C	C=CCCC(=O)N(C)[CH][Si](C)(C)C + [H]	88.1
mercapto	CN(C[Si](C)(C)C)C(=O)CS	CN([CH][Si](C)(C)C)C(=O)CS + [H]	89.9
H	CC(=O)N(C)C[Si](C)(C)C	CC(=O)N(C)[CH][Si](C)(C)C + [H]	87.7
aminomethyl	CN(C[Si](C)(C)C)C(=O)CCN	CN([CH][Si](C)(C)C)C(=O)CCN + [H]	89.8
amino	CN(C[Si](C)(C)C)C(=O)CN	CN([CH][Si](C)(C)C)C(=O)CN + [H]	87.9
dimethylamino	CN(C)CC(=O)N(C)C[Si](C)(C)C	CN(C)CC(=O)N(C)[CH][Si](C)(C)C + [H]	87.4

substituent	molecule	product	bond dissociation enthalpy (kcal/mol)
4-nitrophenyl	N#CCCc1ccc([N+](=O)[O-])cc1	[CH2]C#N + [CH2]c1ccc([N+](=O)[O-])cc1	69.8
vinyl	C=CCCC#N	[CH2]C=C + [CH2]C#N	68.5
benzyl	N#CCCCc1ccccc1	[CH2]C#N + [CH2]Cc1ccccc1	85.0
trimethylsilyl	C[Si](C)(C)CCC#N	[CH2][Si](C)(C)C + [CH2]C#N	80.5
cyanomethyl	N#CCCCC#N	[CH2]C#N + [CH2]CC#N	84.0
4-methylphenyl	Cc1ccc(CCC#N)cc1	[CH2]c1ccc(C)cc1 + [CH2]C#N	71.1
chloro	N#CCCCl	[CH2]C#N + [CH2]Cl	80.4
hydroxymethyl	N#CCCCO	[CH2]C#N + [CH2]CO	84.5
carboxy	N#CCCC(=O)O	[CH2]C#N + [CH2]C(=O)O	79.0
nitro	N#CCC[N+](=O)[O-]	[CH2]C#N + [CH2][N+](=O)[O-]	80.3
4-aminophenyl	N#CCCc1ccc(N)cc1	[CH2]C#N + [CH2]c1ccc(N)cc1	70.5
phenyl	N#CCCc1ccccc1	[CH2]C#N + [CH2]c1ccccc1	71.1